Reaction thermochemistry, calculated (gas phase, 298.15 K, machine-learned potential, ±0.7 kcal/mol)

reaction	reaction enthalpy (kcal/mol)	ΔG (kcal/mol)
O=C(CCO)SCc1cccs1 = C=CC(=O)SCc1cccs1 + water, O	10.0	-1.5
O=C(CCO)SCc1cccs1 + methane, C = CCC(=O)SCc1cccs1 + methanol, CO	7.1	4.3
O=C(CCO)SCc1cccs1 + methane, C = CC(=O)SCc1cccs1 + ethanol, CCO	4.1	0.8
O=C(CCO)SCc1cccs1 + nitric acid, O[N+](=O)[O-] = O=C(CCO)SCc1cc([N+](=O)[O-])cs1 + water, O	-28.7	-27.1